Calculated positions (Å) and forces (eV/Å, ±0.009), a distorted molecule. Atoms in the order of the SMILES, hydrogens last

**C=C(C)C/C(=N\C)C(F)F**

Energy above the relaxed shape: 3.915 eV

atom,x (Å),y (Å),z (Å),Fx (eV/Å),Fy (eV/Å),Fz (eV/Å)
C1,0.993,-1.072,-1.112,-0.052,0.020,0.122
C2,0.762,0.236,-0.998,0.319,-0.116,-0.400
C3,1.217,1.224,-2.029,-0.002,0.015,-0.029
C4,0.027,0.855,0.168,2.887,5.141,-4.691
C5,-0.124,0.132,1.240,-12.020,-11.512,2.142
N6,-1.387,-0.931,1.209,4.311,3.275,0.579
C7,-2.233,-1.014,0.035,0.578,0.472,0.150
C8,0.382,-0.116,2.509,2.343,1.451,1.146
F9,0.309,1.109,3.100,0.308,0.681,1.507
F10,1.696,-0.332,2.237,1.630,-0.479,0.968
H11,0.667,-1.780,-0.363,-0.011,0.041,0.037
H12,1.528,-1.461,-1.966,-0.017,0.030,-0.022
H13,1.736,0.729,-2.847,-0.032,0.007,0.019
H14,1.891,1.959,-1.586,-0.001,-0.002,0.005
H15,0.369,1.774,-2.439,-0.017,0.019,-0.010
H16,0.673,1.607,0.627,0.516,1.152,-0.973
H17,-0.841,1.399,-0.212,-0.228,-0.206,0.216
H18,-2.024,-0.273,-0.738,-0.046,0.055,-0.136
H19,-3.268,-0.924,0.359,-0.067,0.025,0.052
H20,-2.113,-2.007,-0.397,0.048,-0.047,-0.029
H21,0.030,-0.870,3.207,-0.449,-0.023,-0.650